**Vibrations (computed, gas phase, harmonic)**

O=C(/C=C\CO)CCc1ccccc1, C12H14O2:

Frequencies (harmonic, cm-1): 17, 26, 41, 80, 130, 146, 157, 221, 246, 303, 355, 366, 409, 411, 491, 522, 562, 613, 615, 629, 694, 712, 747, 766, 790, 856, 861, 920, 924, 962, 970, 989, 1005, 1006, 1020, 1034, 1051, 1054, 1088, 1096, 1125, 1172, 1189, 1200, 1222, 1234, 1240, 1268, 1332, 1360, 1370, 1383, 1394, 1439, 1456, 1459, 1486, 1491, 1508, 1534, 1632, 1654, 1662, 1732, 3021, 3021, 3057, 3074, 3113, 3115, 3157, 3162, 3178, 3181, 3190, 3198, 3207, 3742
Zero-point energy: 615.1 kJ/mol
Entropy at 298.15 K (vibrations below 60 cm^-1 counted as 60): 480.4 J/(mol K)
Rotational constants (GHz): 1.169, 0.384, 0.344

O=C(/C=C/CS)CCO, C6H10O2S:

Frequencies (harmonic, cm-1): 41, 51, 90, 133, 168, 181, 246, 255, 317, 340, 437, 506, 537, 550, 656, 711, 766, 818, 842, 908, 964, 997, 1018, 1068, 1097, 1105, 1172, 1206, 1227, 1264, 1271, 1315, 1329, 1401, 1404, 1434, 1452, 1478, 1511, 1687, 1722, 2705, 3031, 3038, 3067, 3085, 3108, 3127, 3168, 3175, 3802
Zero-point energy: 400.6 kJ/mol
Entropy at 298.15 K (vibrations below 60 cm^-1 counted as 60): 428.6 J/(mol K)
Rotational constants (GHz): 3.355, 0.467, 0.444

O=C(/C=C/CS)CCl, C5H7ClOS:

Frequencies (harmonic, cm-1): 28, 54, 91, 127, 142, 224, 253, 322, 382, 427, 563, 635, 719, 782, 799, 856, 904, 946, 995, 1027, 1088, 1134, 1195, 1236, 1264, 1281, 1320, 1360, 1469, 1479, 1682, 1753, 2706, 3067, 3087, 3126, 3175, 3177, 3180
Zero-point energy: 287.4 kJ/mol
Entropy at 298.15 K (vibrations below 60 cm^-1 counted as 60): 415.2 J/(mol K)
Rotational constants (GHz): 2.474, 0.555, 0.487